**Bond dissociation enthalpies of NC(CC1CC1)c1ccco1 (computed, gas phase, 298.15 K, machine-learned potential, ±0.02 eV)**

| bond | radicals formed | bond dissociation enthalpy (eV) |
| --- | --- | --- |
| C-H | NC(CC1CC1)c1[c]cco1 + hydrogen atom, [H] | 5.199 |
| C-H | NC(CC1CC1)c1cc[c]o1 + hydrogen atom, [H] | 5.187 |
| C-H | NC(CC1CC1)c1c[c]co1 + hydrogen atom, [H] | 5.186 |
| C-H | NC(CC1[CH]C1)c1ccco1 + hydrogen atom, [H] | 4.718 |
| C-H | NC(C[C]1CC1)c1ccco1 + hydrogen atom, [H] | 4.601 |
| C-C | N[CH]CC1CC1 + [c]1ccco1 | 4.554 |
| N-H | [NH]C(CC1CC1)c1ccco1 + hydrogen atom, [H] | 4.406 |
| C-C | [CH2]C(N)c1ccco1 + [CH]1CC1 | 4.327 |
| C-H | NC([CH]C1CC1)c1ccco1 + hydrogen atom, [H] | 4.260 |
| C-H | N[C](CC1CC1)c1ccco1 + hydrogen atom, [H] | 3.458 |
| C-N | amino radical, [NH2] + [CH](CC1CC1)c1ccco1 | 3.116 |
| C-C | N[CH]c1ccco1 + [CH2]C1CC1 | 2.923 |